Computed bonds broken and formed (isolated molecules, 298.15 K, bond dissociation enthalpies in kcal/mol, from a machine-learned potential, ±0.6 kcal/mol)

CC(=O)NCS(=O)(=O)NCN(C)C + Br -> CN(C)CBr + CC(=O)NCS(N)(=O)=O; broken C-N in CC(=O)NCS(=O)(=O)NCN(C)C 86.1, Br-H in Br 87.2; formed C-Br in CN(C)CBr 69.2, N-H in CC(=O)NCS(N)(=O)=O 107.0; ΔH 173.3 - 176.2 = -2.9 kcal/mol